Bond dissociation enthalpies (calculated, gas phase, 298.15 K, ±0.6 kcal/mol)

O=C(NC1CCC(C=Cc2cccnn2)S1)c1ccccc1

bond: radicals formed | bond dissociation enthalpy (kcal/mol)
C-H: O=C(NC1CC[C](C=Cc2cccnn2)S1)c1ccccc1 + [H] | 76.0
C-N: [NH]C(=O)c1ccccc1 + [CH]1CCC(C=Cc2cccnn2)S1 | 88.7
C-H: O=C(N[C]1CCC(C=Cc2cccnn2)S1)c1ccccc1 + [H] | 92.3
C-N: O=[C]c1ccccc1 + [NH]C1CCC(C=Cc2cccnn2)S1 | 94.7
C-C: O=C(NC1CC[CH]S1)c1ccccc1 + [CH]=Cc1cccnn1 | 94.9
C-H: O=C(NC1C[CH]C(C=Cc2cccnn2)S1)c1ccccc1 + [H] | 99.8
C-C: O=[C]NC1CCC(C=Cc2cccnn2)S1 + [c]1ccccc1 | 101.8
C-H: O=C(NC1[CH]CC(C=Cc2cccnn2)S1)c1ccccc1 + [H] | 101.8
C-H: O=C(NC1CCC(C=[C]c2cccnn2)S1)c1ccccc1 + [H] | 103.6
N-H: O=C([N]C1CCC(C=Cc2cccnn2)S1)c1ccccc1 + [H] | 104.8
C-H: O=C(NC1CCC([C]=Cc2cccnn2)S1)c1ccccc1 + [H] | 108.7
C-H: O=C(NC1CCC(C=Cc2cc[c]nn2)S1)c1ccccc1 + [H] | 110.0
C-H: O=C(NC1CCC(C=Cc2[c]ccnn2)S1)c1ccccc1 + [H] | 111.0
C-H: O=C(NC1CCC(C=Cc2cccnn2)S1)c1[c]cccc1 + [H] | 111.2
C-H: O=C(NC1CCC(C=Cc2c[c]cnn2)S1)c1ccccc1 + [H] | 112.2
C-H: O=C(NC1CCC(C=Cc2cccnn2)S1)c1cc[c]cc1 + [H] | 112.9
C-H: O=C(NC1CCC(C=Cc2cccnn2)S1)c1c[c]ccc1 + [H] | 113.1
C-C: [CH]=CC1CCC(NC(=O)c2ccccc2)S1 + [c]1cccnn1 | 115.7

CC(C)c1cccnc1-c1ccc(N)cc1

C-C: [CH3] + C[CH]c1cccnc1-c1ccc(N)cc1 | 75.8
C-H: C[C](C)c1cccnc1-c1ccc(N)cc1 + [H] | 88.0
N-H: CC(C)c1cccnc1-c1ccc([NH])cc1 + [H] | 90.2
C-C: C[CH]C + Nc1ccc(-c2[c]cccn2)cc1 | 96.5
C-H: [CH2]C(C)c1cccnc1-c1ccc(N)cc1 + [H] | 101.4
C-N: CC(C)c1cccnc1-c1cc[c]cc1 + [NH2] | 104.3
C-H: CC(C)c1cc[c]nc1-c1ccc(N)cc1 + [H] | 106.7
C-H: CC(C)c1[c]ccnc1-c1ccc(N)cc1 + [H] | 110.8
C-H: CC(C)c1cccnc1-c1[c]cc(N)cc1 + [H] | 110.9
C-C: CC(C)c1[c]nccc1 + Nc1cc[c]cc1 | 111.4
C-H: CC(C)c1c[c]cnc1-c1ccc(N)cc1 + [H] | 112.9
C-H: CC(C)c1cccnc1-c1c[c]c(N)cc1 + [H] | 112.9

C=CC(NC(C)=O)OCC=COC

C-O: C=CC(NC(C)=O)OCC=C[O] + [CH3] | 62.8
C-O: C=C[CH]NC(C)=O + COC=CC[O] | 71.2
C-O: C=CC([O])NC(C)=O + [CH2]C=COC | 73.4
C-N: C=C[CH]OCC=COC + CC([NH])=O | 81.8
C-H: C=CC(NC(C)=O)O[CH]C=COC + [H] | 83.5
C-H: C=C[C](NC(C)=O)OCC=COC + [H] | 84.0
C-C: C=CC(N[C]=O)OCC=COC + [CH3] | 88.2
C-C: [CH]=C + COC=CCO[CH]NC(C)=O | 97.3
C-N: C=CC([NH])OCC=COC + C[C]=O | 97.7
C-H: [CH2]C(=O)NC(C=C)OCC=COC + [H] | 99.5
C-H: [CH2]OC=CCOC(C=C)NC(C)=O + [H] | 99.5
C-C: [CH2]OC(C=C)NC(C)=O + [CH]=COC | 99.8
C-O: [CH]=CCOC(C=C)NC(C)=O + C[O] | 101.0
N-H: C=CC([N]C(C)=O)OCC=COC + [H] | 108.4
C-H: C=[C]C(NC(C)=O)OCC=COC + [H] | 109.9
C-H: C=CC(NC(C)=O)OC[C]=COC + [H] | 110.8
C-H: C=CC(NC(C)=O)OCC=[C]OC + [H] | 111.1
C-H: [CH]=CC(NC(C)=O)OCC=COC + [H] | 111.7

FC(F)CO[SiH2]Cl

C-C: F[CH]F + [CH2]O[SiH2]Cl | 91.9
Si-H: FC(F)CO[SiH]Cl + [H] | 93.3
C-O: [CH2]C(F)F + [O][SiH2]Cl | 97.6
C-H: FC(F)[CH]O[SiH2]Cl + [H] | 97.8
C-H: F[C](F)CO[SiH2]Cl + [H] | 102.6
Cl-Si: FC(F)CO[SiH2] + [Cl] | 115.5
O-Si: [O]CC(F)F + [SiH2]Cl | 118.1
C-F: [F] + F[CH]CO[SiH2]Cl | 120.6